# Computed bonds broken and formed (gas phase, 298.15 K, bond dissociation enthalpies in kJ/mol, ±2 kJ/mol)

CON1CCC(Br)CC1=O + ammonia (N) → NN1CCC(Br)CC1=O + methanol (CO); broken N-O in CON1CCC(Br)CC1=O 253, N-H in ammonia (N) 449; formed N-N in NN1CCC(Br)CC1=O 318, O-H in methanol (CO) 438; ΔH 702 - 756 = -54 kJ/mol